Calculated conformers (gas phase, atoms numbered as in the SMILES, hydrogens last, ±0.4 kJ/mol):

CC(=O)[C@@H]1[C@@H](/C=N/[C@H]2CCNC2)CCC[C@H]1C(=O)CNN:

{"conformer": "1", "shape": "C1-C2-C4-C5 -128°; C4-C5-C6-N7 9°; C6-N7-C8-C9 120°; C15-C16-C17-O18 89°; C16-C17-C19-N20 160°; C2 on C4 equatorial; C6 on C5 equatorial; C17 on C16 equatorial", "relative_energy_kj_per_mol": 0.0}
{"conformer": "2", "shape": "C1-C2-C4-C5 -140°; C4-C5-C6-N7 7°; C6-N7-C8-C9 119°; C15-C16-C17-O18 -126°; C16-C17-C19-N20 151°; C2 on C4 equatorial; C6 on C5 equatorial; C17 on C16 equatorial", "relative_energy_kj_per_mol": 6.6}
{"conformer": "3", "shape": "C1-C2-C4-C5 41°; C4-C5-C6-N7 -1°; C6-N7-C8-C9 129°; C15-C16-C17-O18 -138°; C16-C17-C19-N20 51°; C2 on C4 equatorial; C6 on C5 equatorial; C17 on C16 equatorial; hydrogen bond N21-H···O3 2.07 Å", "relative_energy_kj_per_mol": 12.1}
{"conformer": "4", "shape": "C1-C2-C4-C5 -110°; C4-C5-C6-N7 -115°; C6-N7-C8-C9 132°; C15-C16-C17-O18 -123°; C16-C17-C19-N20 161°; C2 on C4 equatorial; C6 on C5 equatorial; C17 on C16 equatorial", "relative_energy_kj_per_mol": 13.1}
{"conformer": "5", "shape": "C1-C2-C4-C5 49°; C4-C5-C6-N7 -116°; C6-N7-C8-C9 119°; C15-C16-C17-O18 -129°; C16-C17-C19-N20 46°; C2 on C4 equatorial; C6 on C5 equatorial; C17 on C16 equatorial", "relative_energy_kj_per_mol": 13.2}

CC(=O)[C@@H]1[C@@H](/C=N/O)[C@H](OC(=O)c2cnc[nH]2)C[C@@H]1C(F)(F)F:

{"conformer": "1", "shape": "C1-C2-C4-C5 -161°; C4-C5-C6-N7 0°; C6-N7-O8-H30 179°; C5-C9-O10-C11 73°; C9-O10-C11-O12 1°", "relative_energy_kj_per_mol": 0.0}
{"conformer": "2", "shape": "C1-C2-C4-C5 -161°; C4-C5-C6-N7 1°; C6-N7-O8-H30 178°; C5-C9-O10-C11 168°; C9-O10-C11-O12 0°", "relative_energy_kj_per_mol": 2.6}
{"conformer": "3", "shape": "C1-C2-C4-C5 -162°; C4-C5-C6-N7 105°; C6-N7-O8-H30 -177°; C5-C9-O10-C11 167°; C9-O10-C11-O12 4°", "relative_energy_kj_per_mol": 2.9}
{"conformer": "4", "shape": "C1-C2-C4-C5 -147°; C4-C5-C6-N7 1°; C6-N7-O8-H30 179°; C5-C9-O10-C11 176°; C9-O10-C11-O12 -16°", "relative_energy_kj_per_mol": 4.3}
{"conformer": "5", "shape": "C1-C2-C4-C5 -158°; C4-C5-C6-N7 0°; C6-N7-O8-H30 178°; C5-C9-O10-C11 168°; C9-O10-C11-O12 0°", "relative_energy_kj_per_mol": 6.1}

CC(=O)[C@@H]1[C@@H](/C=N\O)[C@@H](OC(=O)c2cnc[nH]2)C[C@@H]1C(F)(F)F:

{"conformer": "1", "shape": "C1-C2-C4-C5 -158°; C4-C5-C6-N7 -168°; C6-N7-O8-H30 176°; C5-C9-O10-C11 -167°; C9-O10-C11-O12 -1°", "relative_energy_kj_per_mol": 0.0}
{"conformer": "2", "shape": "C1-C2-C4-C5 -144°; C4-C5-C6-N7 -170°; C6-N7-O8-H30 178°; C5-C9-O10-C11 -162°; C9-O10-C11-O12 -4°", "relative_energy_kj_per_mol": 1.1}
{"conformer": "3", "shape": "C1-C2-C4-C5 -144°; C4-C5-C6-N7 -61°; C6-N7-O8-H30 -176°; C5-C9-O10-C11 -165°; C9-O10-C11-O12 0°", "relative_energy_kj_per_mol": 2.5}
{"conformer": "4", "shape": "C1-C2-C4-C5 -166°; C4-C5-C6-N7 57°; C6-N7-O8-H30 177°; C5-C9-O10-C11 -73°; C9-O10-C11-O12 1°", "relative_energy_kj_per_mol": 3.3}
{"conformer": "5", "shape": "C1-C2-C4-C5 -169°; C4-C5-C6-N7 -172°; C6-N7-O8-H30 179°; C5-C9-O10-C11 58°; C9-O10-C11-O12 0°", "relative_energy_kj_per_mol": 4.5}

CC(=O)[C@@H]1[C@@H](/C=N\O)[C@H](OC(=O)c2cnc[nH]2)C[C@H]1C(F)(F)F:

{"conformer": "1", "shape": "C1-C2-C4-C5 -77°; C4-C5-C6-N7 -73°; C6-N7-O8-H30 -179°; C5-C9-O10-C11 89°; C9-O10-C11-O12 10°; hydrogen bond N17-H···O3 2.06 Å", "relative_energy_kj_per_mol": 0.0}
{"conformer": "2", "shape": "C1-C2-C4-C5 -132°; C4-C5-C6-N7 -68°; C6-N7-O8-H30 -176°; C5-C9-O10-C11 76°; C9-O10-C11-O12 3°", "relative_energy_kj_per_mol": 10.1}
{"conformer": "3", "shape": "C1-C2-C4-C5 -130°; C4-C5-C6-N7 -70°; C6-N7-O8-H30 -176°; C5-C9-O10-C11 166°; C9-O10-C11-O12 -2°", "relative_energy_kj_per_mol": 12.0}
{"conformer": "4", "shape": "C1-C2-C4-C5 -89°; C4-C5-C6-N7 40°; C6-N7-O8-H30 -179°; C5-C9-O10-C11 82°; C9-O10-C11-O12 15°; hydrogen bond N17-H···O3 2.12 Å", "relative_energy_kj_per_mol": 15.1}
{"conformer": "5", "shape": "C1-C2-C4-C5 -165°; C4-C5-C6-N7 61°; C6-N7-O8-H30 178°; C5-C9-O10-C11 168°; C9-O10-C11-O12 1°", "relative_energy_kj_per_mol": 16.0}

CC(=O)[C@@H]1[C@H](/C=N/O)[C@@H](OC(=O)c2cnc[nH]2)C[C@@H]1C(F)(F)F:

{"conformer": "1", "shape": "C1-C2-C4-C5 -142°; C4-C5-C6-N7 99°; C6-N7-O8-H30 -179°; C5-C9-O10-C11 -83°; C9-O10-C11-O12 0°", "relative_energy_kj_per_mol": 0.0}
{"conformer": "2", "shape": "C1-C2-C4-C5 -143°; C4-C5-C6-N7 114°; C6-N7-O8-H30 -179°; C5-C9-O10-C11 66°; C9-O10-C11-O12 2°", "relative_energy_kj_per_mol": 0.3}
{"conformer": "3", "shape": "C1-C2-C4-C5 -144°; C4-C5-C6-N7 115°; C6-N7-O8-H30 -180°; C5-C9-O10-C11 -168°; C9-O10-C11-O12 -4°", "relative_energy_kj_per_mol": 4.7}
{"conformer": "4", "shape": "C1-C2-C4-C5 -141°; C4-C5-C6-N7 14°; C6-N7-O8-H30 177°; C5-C9-O10-C11 -169°; C9-O10-C11-O12 -1°", "relative_energy_kj_per_mol": 5.9}

CC(=O)[C@@H]1[C@@H]2OCCC[C@@H]2CCC[C@@H]1C=O:

{"conformer": "1", "shape": "C1-C2-C4-C5 -45°; C13-C14-C15-O16 17°; C4 on C5 equatorial; C11 on C10 axial", "relative_energy_kj_per_mol": 0.0}
{"conformer": "2", "shape": "C1-C2-C4-C5 -175°; C13-C14-C15-O16 119°; C4 on C5 equatorial; C11 on C10 axial", "relative_energy_kj_per_mol": 4.6}
{"conformer": "3", "shape": "C1-C2-C4-C5 91°; C13-C14-C15-O16 -2°; C4 on C5 equatorial; C11 on C10 axial", "relative_energy_kj_per_mol": 10.5}
{"conformer": "4", "shape": "C1-C2-C4-C5 19°; C13-C14-C15-O16 169°; C4 on C5 equatorial; C11 on C10 axial", "relative_energy_kj_per_mol": 13.8}